**Calculated geometry (gas phase, Å, at the energy minimum)**

16
C4H7N3O2
O -1.2219 0.6405 -0.3869
H -2.2827 -1.8015 -0.2084
C -0.2636 -0.0572 -0.1734
H 0.6756 2.2769 -0.4581
H 0.6232 1.9511 2.4446
C 1.0252 1.8164 0.4601
H -1.7543 -1.7461 -1.7366
N 0.3188 2.3347 1.5638
O 0.9134 0.3587 0.2735
N -1.5432 -2.1208 -0.8205
N 1.6371 -2.2691 -2.0041
H -0.6788 2.2369 1.4584
H 2.0925 1.9568 0.5818
C 0.7984 -1.9798 -1.2641
H -0.0537 -2.0127 0.6238
C -0.2857 -1.5848 -0.3540
SMILES: N#C[C@H](N)C(=O)OCN

17
C5H6N2O4
H 2.6914 -0.0556 -0.6494
C 2.4579 2.0224 -0.8099
N -1.7539 0.0453 1.4721
H -2.5281 -1.6806 1.2120
C 0.3218 0.1291 0.1328
H -1.0428 -0.0106 2.1934
C 2.1251 0.6600 -1.2401
H -1.6742 0.2985 -0.6083
O 0.7248 0.4116 -1.1139
C -1.2850 -1.7353 -0.1551
H -2.1408 0.9772 1.5006
H 2.3506 0.5426 -2.2945
O 1.0349 0.1489 1.0993
N 2.7136 3.1023 -0.4886
C -1.1478 -0.2339 0.1829
O -0.6313 -2.2739 -1.0018
O -2.2160 -2.3480 0.5686
SMILES: N#CCOC(=O)[C@H](N)C(=O)O

16
C5H6N2O3
H 1.8295 -1.8677 1.7106
O -1.0194 0.2387 -0.6743
H -2.3846 1.4027 -1.5915
C 1.3401 -1.4108 -0.6021
N 0.1268 3.3022 -1.6276
C -0.6420 2.5211 -1.2623
C -1.6242 1.5223 -0.8268
O 2.4763 -1.7469 -0.3987
N 0.8639 -1.5819 1.8215
C 0.3166 -1.2899 0.5273
H -2.0748 1.8435 0.1089
H 0.9637 -1.2039 -1.6148
C -0.3177 0.0823 0.4733
H 0.8519 -0.7459 2.3911
H -0.4809 -1.9925 0.2478
O -0.2252 0.9268 1.3177
SMILES: N#CCOC(=O)[C@H](N)C=O

24
C10H10N2O2
C -0.5345 -2.1452 -1.2437
C 0.8064 -0.2875 -0.4806
C -2.7557 0.7036 1.8592
H -1.8859 2.5600 2.2874
N -3.6169 0.0596 1.4369
H 2.6407 -3.1363 -0.6055
C 1.7844 -2.4831 -0.6957
H -1.5066 1.2608 3.4498
H 2.8532 -0.7405 -0.0374
C 0.9620 1.1854 -0.1681
H -1.2791 -0.1511 -1.0028
H 1.7658 1.2974 0.5623
C -1.6505 1.5044 2.4024
H 1.2838 2.9137 -1.1960
C 0.5636 -2.9894 -1.1309
O -1.1175 2.4305 0.0132
N 1.3154 1.9166 -1.3690
H 0.4693 -4.0372 -1.3778
H -1.4875 -2.5326 -1.5742
C 1.9041 -1.1373 -0.3722
H 0.6307 1.7293 -2.0908
O -0.4255 1.1846 1.7531
C -0.3062 1.6922 0.5007
C -0.4135 -0.7977 -0.9204
SMILES: N#CCOC(=O)[C@H](N)c1ccccc1

19
C5H8N2O4
O 1.3760 1.8029 -1.2625
O -0.9037 1.0458 1.0249
H -2.5473 -0.6829 1.1574
H 2.7127 1.1329 1.4144
C -0.2436 0.0750 0.7723
H 0.4655 -0.0028 -1.6293
H -0.0345 -2.0209 0.5990
O -1.9298 -2.0706 -1.5663
H -2.5387 -2.2096 0.6025
N -0.1550 -0.7255 -1.9611
C -1.0260 -1.3686 -1.1568
O 1.1103 0.0669 0.7986
C 1.7688 2.1710 -0.1841
C -0.7929 -1.2697 0.3711
H 1.1514 1.8707 1.8280
H 2.2196 3.1670 -0.0484
H -0.3376 -0.7742 -2.9479
C 1.7010 1.3256 1.0597
N -1.9961 -1.5330 1.1286
SMILES: NC(=O)[C@H](N)C(=O)OCC=O

30
C11H14N2O3
C 0.7914 -0.0197 -3.9909
H 1.9084 -1.6576 0.3910
C -1.3146 1.5248 1.8176
C 1.2260 0.0599 -1.6175
H -1.1009 -2.0797 0.1036
H -0.1661 -2.3661 1.5809
H -2.7190 2.7287 2.6861
C 1.0509 -2.0107 -0.1831
H 1.2709 2.5318 3.6809
C -1.3078 0.0097 1.6477
C 0.9869 -1.3125 -1.5161
O -2.1800 -0.7066 2.0717
H -2.9387 1.1231 2.9500
O -0.2556 -0.3993 0.9559
H 1.4685 0.6333 -0.7324
H 0.2939 -1.9537 -4.7807
C 1.1282 0.6993 -2.8483
C 0.5525 -1.3856 -3.8981
H -0.3715 2.0743 4.0639
H 1.1756 -3.0842 -0.3328
O 0.8758 2.3100 1.1982
C 0.1034 2.0416 2.0967
N -2.2459 1.8585 2.8800
H 0.7189 0.4804 -4.9464
H 0.4690 -3.0904 -2.5989
N 0.3937 2.1259 3.4135
C -0.1990 -1.8040 0.6487
H -1.5797 1.9315 0.8371
H 1.3143 1.7623 -2.9119
C 0.6505 -2.0249 -2.6663
SMILES: NC(=O)[C@H](N)C(=O)OCCc1ccccc1